Geometry (calculated, gas phase, Å, at the energy minimum)

22
C9H9FO3
H -0.297 3.606 -1.550
O 0.677 2.332 -0.231
H 0.873 -3.205 2.071
C 1.809 -0.385 0.515
H -2.644 -2.153 -0.699
C -0.420 -1.953 0.917
H 0.762 4.343 -0.312
H -3.105 -1.235 0.758
O 0.387 1.175 -2.134
H 1.464 3.524 -1.736
C -0.514 -0.800 0.143
C 0.806 -2.306 1.475
H -3.588 -0.655 -0.851
O -1.652 -0.352 -0.433
H -1.284 -2.573 1.092
C 1.938 -1.530 1.284
C 0.618 -0.000 -0.068
H 2.896 -1.790 1.704
F 2.892 0.376 0.304
C 0.542 1.208 -0.943
C -2.809 -1.156 -0.289
C 0.648 3.530 -1.018

Structure: COC(=O)c1c(F)cccc1OC

20
C6H6F3N3O2
F -1.448 1.001 -3.470
F 1.374 -2.442 -0.157
F 0.642 1.537 -3.535
N -0.045 -0.047 -2.043
N 0.649 -1.238 -1.927
C 0.053 -0.101 1.546
O 0.606 -1.055 2.298
H -0.012 -0.274 -4.073
H -0.577 -0.841 3.991
C -0.311 0.527 -0.842
O -0.522 0.870 2.002
N -0.912 1.724 -0.680
C -0.197 0.500 -3.335
H 0.930 0.091 3.999
H 0.986 -1.687 4.169
C 0.472 -0.851 3.710
H -1.498 2.075 -1.414
C 0.200 -0.333 0.124
H -1.163 1.926 0.277
C 0.771 -1.381 -0.640

Structure: COC(=O)c1c(F)nn(C(F)F)c1N

37
C11H17N3O5S
H -2.184 0.323 1.914
H -2.850 -1.244 2.381
H 3.274 -2.862 -0.128
O 1.555 -1.161 -1.002
H -0.499 -1.149 -0.471
C -1.653 -0.856 -2.150
C 1.251 0.469 0.704
H -1.432 2.816 -0.976
H -1.084 0.912 -3.214
H 4.747 -2.089 0.521
C 1.806 1.271 1.678
N -0.125 2.238 1.141
C 3.853 -1.945 -0.074
C 1.930 -0.605 0.004
O -2.458 -1.713 -2.448
H -2.573 2.077 0.152
O 3.103 -0.926 0.603
C -2.475 -1.060 0.265
O 3.554 2.334 2.775
C -1.951 1.894 -0.725
S -4.170 -0.461 -0.048
H -1.138 -1.094 1.961
H -2.508 -2.139 0.124
N 2.930 1.112 2.447
H -4.348 -1.126 -1.194
H 3.601 0.497 2.010
C -1.379 -0.538 -0.679
H 0.229 -0.208 -2.900
C 0.007 1.149 0.416
H 4.107 -1.620 -1.080
C -2.143 -0.748 1.718
O 1.046 2.311 1.945
C -0.821 -0.145 -3.179
N -0.960 0.845 -0.507
H -2.600 1.594 -1.543
H -0.995 -0.601 -4.148
H 3.351 2.447 3.707

Structure: COC(=O)c1c(N(C)[C@H](C(C)=O)[C@@H](C)S)noc1NO

32
C9H14N4O4S
C -0.710 0.670 -1.079
H -2.534 2.436 -1.679
H -0.019 3.238 2.513
H 2.402 -0.978 -3.111
H 1.307 -0.276 2.973
C 0.098 -0.200 -0.162
H -2.691 1.011 -2.731
O -0.855 -1.527 -2.631
S 0.505 -1.813 -2.320
O -2.004 0.622 -0.818
C 0.281 0.220 1.151
H -2.109 2.038 2.567
N 1.412 -0.813 -3.227
H -1.385 0.593 3.301
N -0.370 1.402 1.610
O 1.041 -3.125 -2.504
C -1.591 1.105 2.351
H -3.836 1.247 -1.378
C 1.613 -2.034 0.250
H 1.140 0.157 -3.090
O -0.203 1.343 -1.946
C 0.500 2.293 2.365
H 1.409 2.480 1.798
H -2.240 0.477 1.745
C -2.818 1.388 -1.720
N 2.364 -3.107 -0.119
H 0.773 1.901 3.354
H 2.769 -3.611 0.650
C 1.130 -0.553 1.941
C 0.754 -1.339 -0.632
H 2.093 -3.614 -0.944
N 1.776 -1.632 1.520

Structure: COC(=O)c1c(N(C)C)cnc(N)c1S(N)(=O)=O

44
C14H22N2O5S
H 0.468 -2.907 2.922
H -3.303 -0.894 1.312
S 4.150 0.513 0.375
H -2.777 -2.578 -1.840
C -2.194 0.946 1.072
H -1.834 1.639 -1.851
O 0.892 -1.365 1.696
C 0.098 2.526 0.191
C 1.384 0.490 0.344
H 1.208 4.343 0.025
H -2.688 0.921 -3.219
H -1.549 -1.963 -2.948
H -2.939 1.371 0.388
H 5.290 -0.251 -1.346
O 2.018 -1.760 -0.199
H 2.068 -3.014 2.127
H 0.594 -3.362 1.197
H -0.984 0.553 -2.946
C 2.503 2.637 0.111
O 4.065 -0.416 1.458
O 5.134 1.546 0.389
C -2.841 -0.124 1.939
H -0.341 -0.968 -1.016
H 3.863 -1.148 -1.074
H -3.286 -0.260 -1.112
O -1.902 -0.696 2.823
C 1.018 -2.765 2.000
H -1.838 1.742 1.724
H 3.425 3.194 0.054
C -2.488 -1.719 -2.447
C 1.263 3.267 0.109
H -3.249 -1.576 -3.213
C -1.940 0.734 -2.450
N 4.320 -0.245 -1.063
C 1.480 -0.988 0.561
C -1.280 -0.733 -0.515
H -0.859 3.026 0.152
H -1.568 -1.622 0.057
C -2.327 -0.466 -1.597
C 0.131 1.128 0.298
H -1.057 -0.728 2.356
C 2.548 1.257 0.225
N -1.044 0.385 0.389
H -3.631 0.328 2.539

Structure: COC(=O)c1c(N(CCO)CC(C)C)cccc1S(N)(=O)=O

41
C14H20N2O4S
C 2.388 -0.145 -2.613
C 0.867 1.323 -1.231
H 2.069 -2.414 -1.650
H 1.230 2.655 -2.877
H -0.179 4.182 2.214
H 2.195 -1.049 -3.193
H 1.209 3.261 1.594
C 1.293 0.043 -1.592
C 1.545 2.523 -1.840
H -2.934 0.267 4.207
C -2.049 -0.098 2.312
H -4.290 -2.818 0.673
H 2.379 0.682 -3.323
C -0.184 1.480 -0.313
O 3.934 -1.354 -1.141
C -3.161 0.462 3.164
H -2.274 1.490 1.062
N 1.095 -2.351 -1.405
C -1.185 -2.162 0.235
H -3.073 -3.982 0.079
C -0.836 0.345 0.205
S -0.743 3.085 0.190
H 3.474 -1.153 -0.322
H 0.775 -3.088 -0.795
O -2.511 -1.987 0.232
H -2.946 -3.346 1.731
O -1.403 -1.073 2.643
H -3.314 1.529 3.008
H 1.291 3.430 -1.302
C -3.248 -3.116 0.712
N -1.871 0.566 1.127
O -0.671 -3.233 0.466
H -0.119 2.417 2.426
H 4.037 0.685 -1.483
C 0.135 3.243 1.764
C -0.445 -0.940 -0.180
H 4.520 -0.382 -2.803
C 3.787 -0.238 -2.012
H -4.085 -0.056 2.909
H 2.627 2.409 -1.841
C 0.669 -1.095 -1.037

Structure: COC(=O)c1c(N)c(CCO)c(C)c(SC)c1NC(C)=O